Proton affinities of CC(=O)Oc1ncccc1C(C)=O (computed, isolated molecules, 298.15 K, machine-learned potential, ±0.6 kcal/mol):

ion formed,atom,proton affinity (kcal/mol)
CC(=O)Oc1[nH+]cccc1C(C)=O,N,220.3
CC(=O)Oc1ncccc1C(C)=[OH+],O,207.5